Enthalpies of homolysis, computed (gas phase, 298.15 K, ±0.6 kcal/mol)

CC(=O)NCCc1cccc(C#N)c1

bond	radicals formed	enthalpy of homolysis (kcal/mol)
C-C	[CH2]NC(C)=O + [CH2]c1cccc(C#N)c1	72.8
C-C	methyl radical ([CH3]) + N#Cc1cccc(CCN[C]=O)c1	88.9
C-H	CC(=O)NC[CH]c1cccc(C#N)c1 + hydrogen atom ([H])	89.3
C-H	CC(=O)N[CH]Cc1cccc(C#N)c1 + hydrogen atom ([H])	95.6
C-N	acetyl radical (C[C]=O) + N#Cc1cccc(CC[NH])c1	97.0
C-N	CC([NH])=O + [CH2]Cc1cccc(C#N)c1	97.2
C-H	[CH2]C(=O)NCCc1cccc(C#N)c1 + hydrogen atom ([H])	98.4
C-C	[CH2]CNC(C)=O + N#Cc1c[c]ccc1	105.5
N-H	CC(=O)[N]CCc1cccc(C#N)c1 + hydrogen atom ([H])	108.4
C-H	CC(=O)NCCc1[c]ccc(C#N)c1 + hydrogen atom ([H])	112.9
C-H	CC(=O)NCCc1c[c]cc(C#N)c1 + hydrogen atom ([H])	113.3
C-H	CC(=O)NCCc1[c]c(C#N)ccc1 + hydrogen atom ([H])	114.2
C-H	CC(=O)NCCc1cc[c]c(C#N)c1 + hydrogen atom ([H])	114.8
C-C	CC(=O)NCCc1c[c]ccc1 + [C]#N	133.7

COC(=O)Cc1ccncc1

bond	radicals formed	enthalpy of homolysis (kcal/mol)
C-C	CO[C]=O + [CH2]c1ccncc1	81.2
C-H	COC(=O)[CH]c1ccncc1 + hydrogen atom ([H])	85.7
C-O	methyl radical ([CH3]) + [O]C(=O)Cc1ccncc1	88.1
C-C	[CH2]C(=O)OC + [c]1ccncc1	97.7
C-H	[CH2]OC(=O)Cc1ccncc1 + hydrogen atom ([H])	99.7
C-O	methoxy radical (C[O]) + O=[C]Cc1ccncc1	100.3
C-H	COC(=O)Cc1c[c]ncc1 + hydrogen atom ([H])	107.3
C-H	COC(=O)Cc1[c]cncc1 + hydrogen atom ([H])	113.6

CC(C)CC(=O)OCOc1ccccc1

bond	radicals formed	enthalpy of homolysis (kcal/mol)
C-O	[CH2]OC(=O)CC(C)C + phenoxy radical ([O]c1ccccc1)	69.7
C-C	isopropyl radical (C[CH]C) + [CH2]C(=O)OCOc1ccccc1	85.5
C-C	methyl radical ([CH3]) + C[CH]CC(=O)OCOc1ccccc1	89.5
C-O	CC(C)CC([O])=O + [CH2]Oc1ccccc1	90.3
C-C	[CH2]C(C)C + O=[C]OCOc1ccccc1	94.5
C-H	CC(C)[CH]C(=O)OCOc1ccccc1 + hydrogen atom ([H])	95.0
C-H	C[C](C)CC(=O)OCOc1ccccc1 + hydrogen atom ([H])	96.7
C-O	CC(C)C[C]=O + [O]COc1ccccc1	98.0
C-H	CC(C)CC(=O)O[CH]Oc1ccccc1 + hydrogen atom ([H])	99.6
C-O	CC(C)CC(=O)OC[O] + phenyl radical ([c]1ccccc1)	100.2
C-H	[CH2]C(C)CC(=O)OCOc1ccccc1 + hydrogen atom ([H])	102.3
C-H	CC(C)CC(=O)OCOc1c[c]ccc1 + hydrogen atom ([H])	112.5
C-H	CC(C)CC(=O)OCOc1[c]cccc1 + hydrogen atom ([H])	112.9
C-H	CC(C)CC(=O)OCOc1cc[c]cc1 + hydrogen atom ([H])	113.7

O=CCNC(=O)OC[N+](=O)[O-]

bond	radicals formed	enthalpy of homolysis (kcal/mol)
C-N	[CH2]OC(=O)NCC=O + O=[N+][O-]	59.6
C-C	formyl radical ([CH]=O) + [CH2]NC(=O)OC[N+](=O)[O-]	78.2
C-H	O=C[CH]NC(=O)OC[N+](=O)[O-] + hydrogen atom ([H])	81.4
C-O	[O]C(=O)NCC=O + [CH2][N+](=O)[O-]	88.9
C-N	[CH2]C=O + [NH]C(=O)OC[N+](=O)[O-]	91.5
C-H	O=[C]CNC(=O)OC[N+](=O)[O-] + hydrogen atom ([H])	92.1
C-O	O=[C]NCC=O + [O]C[N+](=O)[O-]	99.7
C-H	O=CCNC(=O)O[CH][N+](=O)[O-] + hydrogen atom ([H])	99.7
C-N	[NH]CC=O + O=[C]OC[N+](=O)[O-]	106.8
N-H	O=CC[N]C(=O)OC[N+](=O)[O-] + hydrogen atom ([H])	112.5

O=C(CC(=O)C1Cc2ccccc2CN1)NC(F)F

bond	radicals formed	enthalpy of homolysis (kcal/mol)
C-H	O=C(CC(=O)[C]1Cc2ccccc2CN1)NC(F)F + hydrogen atom ([H])	70.9
C-H	O=C(CC(=O)C1Cc2ccccc2[CH]N1)NC(F)F + hydrogen atom ([H])	78.8
C-C	O=[C]CC(=O)NC(F)F + [CH]1Cc2ccccc2CN1	79.9
C-C	[CH2]C(=O)NC(F)F + O=[C]C1Cc2ccccc2CN1	80.9
C-C	O=[C]NC(F)F + [CH2]C(=O)C1Cc2ccccc2CN1	83.9
C-H	O=C(CC(=O)C1[CH]c2ccccc2CN1)NC(F)F + hydrogen atom ([H])	86.3
C-H	O=C([CH]C(=O)C1Cc2ccccc2CN1)NC(F)F + hydrogen atom ([H])	91.1
N-H	O=C(CC(=O)C1Cc2ccccc2C[N]1)NC(F)F + hydrogen atom ([H])	94.5
C-N	O=[C]CC(=O)C1Cc2ccccc2CN1 + [NH]C(F)F	100.2
C-H	O=C(CC(=O)C1Cc2ccccc2CN1)N[C](F)F + hydrogen atom ([H])	104.5
C-N	[NH]C(=O)CC(=O)C1Cc2ccccc2CN1 + F[CH]F	105.5
C-H	O=C(CC(=O)C1Cc2cc[c]cc2CN1)NC(F)F + hydrogen atom ([H])	111.9
N-H	O=C(CC(=O)C1Cc2ccccc2CN1)[N]C(F)F + hydrogen atom ([H])	112.0
C-H	O=C(CC(=O)C1Cc2ccc[c]c2CN1)NC(F)F + hydrogen atom ([H])	112.6
C-H	O=C(CC(=O)C1Cc2[c]cccc2CN1)NC(F)F + hydrogen atom ([H])	112.7
C-H	O=C(CC(=O)C1Cc2c[c]ccc2CN1)NC(F)F + hydrogen atom ([H])	113.0
C-F	O=C(CC(=O)C1Cc2ccccc2CN1)N[CH]F + fluorine atom ([F])	120.0

CCOC(=O)CCl

bond	radicals formed	enthalpy of homolysis (kcal/mol)
C-Cl	[CH2]C(=O)OCC + chlorine atom ([Cl])	76.3
C-C	CCO[C]=O + [CH2]Cl	87.4
C-O	ethyl radical ([CH2]C) + [O]C(=O)CCl	90.4
C-C	methyl radical ([CH3]) + [CH2]OC(=O)CCl	90.8
C-H	CCOC(=O)[CH]Cl + hydrogen atom ([H])	91.6
C-H	C[CH]OC(=O)CCl + hydrogen atom ([H])	98.2
C-O	CC[O] + O=[C]CCl	98.6
C-H	[CH2]COC(=O)CCl + hydrogen atom ([H])	102.9

CC(=O)C1C(F)CCN1CC(=O)c1ccc2cccnc2n1

bond	radicals formed	enthalpy of homolysis (kcal/mol)
C-N	CC(=O)C1[N]CCC1F + [CH2]C(=O)c1ccc2cccnc2n1	70.4
C-H	CC(=O)C1C(F)CCN1[CH]C(=O)c1ccc2cccnc2n1 + hydrogen atom ([H])	71.7
C-C	acetyl radical (C[C]=O) + O=C(CN1[CH]C(F)CC1)c1ccc2cccnc2n1	72.7
C-H	CC(=O)[C]1C(F)CCN1CC(=O)c1ccc2cccnc2n1 + hydrogen atom ([H])	73.9
C-C	[CH2]N1CCC(F)C1C(C)=O + O=[C]c1ccc2cccnc2n1	80.2
C-C	methyl radical ([CH3]) + O=[C]C1C(F)CCN1CC(=O)c1ccc2cccnc2n1	86.2
C-H	CC(=O)C1C(F)C[CH]N1CC(=O)c1ccc2cccnc2n1 + hydrogen atom ([H])	91.9
C-C	CC(=O)C1C(F)CCN1C[C]=O + [c]1ccc2cccnc2n1	92.8
C-H	[CH2]C(=O)C1C(F)CCN1CC(=O)c1ccc2cccnc2n1 + hydrogen atom ([H])	95.8
C-H	CC(=O)C1C(F)[CH]CN1CC(=O)c1ccc2cccnc2n1 + hydrogen atom ([H])	99.4
C-H	CC(=O)C1[C](F)CCN1CC(=O)c1ccc2cccnc2n1 + hydrogen atom ([H])	99.6
C-H	CC(=O)C1C(F)CCN1CC(=O)c1ccc2cc[c]nc2n1 + hydrogen atom ([H])	106.1
C-F	CC(=O)C1[CH]CCN1CC(=O)c1ccc2cccnc2n1 + fluorine atom ([F])	111.6
C-H	CC(=O)C1C(F)CCN1CC(=O)c1c[c]c2cccnc2n1 + hydrogen atom ([H])	112.3
C-H	CC(=O)C1C(F)CCN1CC(=O)c1ccc2[c]ccnc2n1 + hydrogen atom ([H])	112.5
C-H	CC(=O)C1C(F)CCN1CC(=O)c1ccc2c[c]cnc2n1 + hydrogen atom ([H])	113.9
C-H	CC(=O)C1C(F)CCN1CC(=O)c1[c]cc2cccnc2n1 + hydrogen atom ([H])	115.6

NCCOC(=O)C(O)C(N)=O

bond	radicals formed	enthalpy of homolysis (kcal/mol)
C-C	NCCOC(=O)[CH]O + N[C]=O	74.4
C-H	NCCOC(=O)[C](O)C(N)=O + hydrogen atom ([H])	78.9
C-C	NCCO[C]=O + NC(=O)[CH]O	79.6
C-C	[CH2]N + [CH2]OC(=O)C(O)C(N)=O	86.1
C-N	amino radical ([NH2]) + [CH2]COC(=O)C(O)C(N)=O	89.2
C-O	NCCOC(=O)[CH]C(N)=O + hydroxyl radical ([OH])	89.8
C-H	N[CH]COC(=O)C(O)C(N)=O + hydrogen atom ([H])	90.9
C-O	[CH2]CN + NC(=O)C(O)C([O])=O	94.2
C-H	NC[CH]OC(=O)C(O)C(N)=O + hydrogen atom ([H])	99.7
N-H	[NH]CCOC(=O)C(O)C(N)=O + hydrogen atom ([H])	101.9
C-O	NCC[O] + NC(=O)C(O)[C]=O	102.2
C-N	NCCOC(=O)C(O)[C]=O + amino radical ([NH2])	103.5
O-H	NCCOC(=O)C([O])C(N)=O + hydrogen atom ([H])	110.6
N-H	[NH]C(=O)C(O)C(=O)OCCN + hydrogen atom ([H])	116.8